## Reaction enthalpies from bond strengths (calculated, gas phase, 298.15 K, bond dissociation enthalpies in kJ/mol, ±3 kJ/mol)

CN(C)C1CCC(C(=O)O)C(C#N)C1 + N -> NC(=O)O + CN(C)C1CCCC(C#N)C1: ΔH -23.8 kJ/mol
  broken: C-C in CN(C)C1CCC(C(=O)O)C(C#N)C1 381.3, N-H in N 448.6
  formed: C-N in NC(=O)O 435.2, C-H in CN(C)C1CCCC(C#N)C1 418.5

CN(C)C1CCC(C(=O)O)C(CO)C1 + N -> NO + CC1CC(N(C)C)CCC1C(=O)O: ΔH 155.1 kJ/mol
  broken: O-C in CN(C)C1CCC(C(=O)O)C(CO)C1 398.5, N-H in N 448.6
  formed: O-N in NO 265.9, C-H in CC1CC(N(C)C)CCC1C(=O)O 426.1